Computed bond dissociation enthalpies (gas phase, 298.15 K, some bonds left out, machine-learned potential, ±0.02 eV)

Cc1ccc(NC(=O)O)cc1

bond	radicals formed	bond dissociation enthalpy (eV)
C-H	Cc1c[c]c(NC(=O)O)cc1 + [H]	4.937
C-H	Cc1[c]cc(NC(=O)O)cc1 + [H]	4.880
C-N	Cc1cc[c]cc1 + [NH]C(=O)O	4.834
O-H	Cc1ccc(NC([O])=O)cc1 + [H]	4.789
C-O	Cc1ccc(N[C]=O)cc1 + [OH]	4.725
C-C	[CH3] + O=C(O)Nc1cc[c]cc1	4.503
N-H	Cc1ccc([N]C(=O)O)cc1 + [H]	4.238
C-H	[CH2]c1ccc(NC(=O)O)cc1 + [H]	3.857
C-N	Cc1ccc([NH])cc1 + O=[C]O	3.806

N#CCN(C(=O)O)C1CCC1

bond	radicals formed	bond dissociation enthalpy (eV)
C-C	[C]#N + [CH2]N(C(=O)O)C1CCC1	4.781
O-H	N#CCN(C([O])=O)C1CCC1 + [H]	4.735
C-O	N#CCN([C]=O)C1CCC1 + [OH]	4.687
C-H	N#CCN(C(=O)O)C1C[CH]C1 + [H]	4.377
C-H	N#CCN(C(=O)O)C1[CH]CC1 + [H]	4.344
C-N	N#CC[N]C(=O)O + [CH]1CCC1	4.170
C-H	N#CCN([C]1CCC1)C(=O)O + [H]	4.114
C-N	N#CC[N]C1CCC1 + O=[C]O	4.105
C-H	N#C[CH]N(C(=O)O)C1CCC1 + [H]	3.755
C-N	[CH2]C#N + O=C(O)[N]C1CCC1	3.452

N#CCN(C(=O)O)c1ccc(Cl)cc1

bond	radicals formed	bond dissociation enthalpy (eV)
C-H	N#CCN(C(=O)O)c1c[c]c(Cl)cc1 + [H]	4.977
C-H	N#CCN(C(=O)O)c1[c]cc(Cl)cc1 + [H]	4.926
C-C	[C]#N + [CH2]N(C(=O)O)c1ccc(Cl)cc1	4.797
O-H	N#CCN(C([O])=O)c1ccc(Cl)cc1 + [H]	4.747
C-O	N#CCN([C]=O)c1ccc(Cl)cc1 + [OH]	4.678
C-N	N#CC[N]C(=O)O + Clc1cc[c]cc1	4.608
C-Cl	N#CCN(C(=O)O)c1cc[c]cc1 + [Cl]	4.196
C-H	N#C[CH]N(C(=O)O)c1ccc(Cl)cc1 + [H]	3.870
C-N	N#CC[N]c1ccc(Cl)cc1 + O=[C]O	3.638
C-N	[CH2]C#N + O=C(O)[N]c1ccc(Cl)cc1	2.982

N#CCN(C(=O)O)c1cccs1

bond	radicals formed	bond dissociation enthalpy (eV)
C-H	N#CCN(C(=O)O)c1cc[c]s1 + [H]	5.086
C-H	N#CCN(C(=O)O)c1[c]ccs1 + [H]	5.044
C-H	N#CCN(C(=O)O)c1c[c]cs1 + [H]	5.023
C-C	[C]#N + [CH2]N(C(=O)O)c1cccs1	4.838
C-N	N#CC[N]C(=O)O + [c]1cccs1	4.733
C-O	N#CCN([C]=O)c1cccs1 + [OH]	4.714
C-H	N#C[CH]N(C(=O)O)c1cccs1 + [H]	3.764
C-N	N#CC[N]c1cccs1 + O=[C]O	3.293
C-N	[CH2]C#N + O=C(O)[N]c1cccs1	2.494